Distorted molecules: computed positions (pm) and forces (nN, ±0.014); atoms in the order of the SMILES, hydrogens last

# [SiH3]/C=C/C=N/Oc1ccccc1

Energy above the relaxed shape: 1608 zJ

atom x y z Fx Fy Fz
Si1 428.7 321.8 130.0 -2.416 6.531 -13.531
C2 268.8 268.5 -2.3 14.872 19.196 -2.885
C3 210.9 169.7 23.2 -12.729 -21.461 11.469
C4 80.7 123.9 -45.7 13.084 16.465 -5.439
N5 31.6 27.4 -11.0 -12.670 -16.981 4.514
O6 -100.8 5.2 -98.5 5.263 2.651 2.174
C7 -167.5 -106.5 -64.8 9.102 2.659 7.295
C8 -249.6 -134.6 -157.8 -7.322 -0.773 -9.073
C9 -328.3 -236.9 -124.1 -12.422 -8.961 -2.866
C10 -352.1 -332.0 -11.9 37.841 37.193 0.415
C11 -251.2 -288.8 84.7 3.674 -1.758 -0.833
C12 -144.1 -183.7 49.3 -11.030 -4.936 -3.959
H13 426.2 248.8 233.3 -0.073 -5.777 7.890
H14 408.0 468.1 150.6 0.146 -0.585 0.622
H15 545.9 315.2 32.5 -0.514 -0.397 1.516
H16 250.4 322.7 -95.9 0.198 0.316 0.741
H17 233.0 110.4 138.8 -1.312 2.086 -5.814
H18 67.0 187.8 -131.5 -1.690 0.094 -0.552
H19 -263.6 -72.8 -256.9 0.610 -2.300 3.686
H20 -418.2 -263.6 -196.2 3.161 1.366 0.962
H21 -409.1 -386.6 -13.2 -29.488 -28.456 -0.090
H22 -221.1 -353.2 174.7 -1.363 1.913 -1.708
H23 -81.6 -148.6 115.7 5.077 1.912 5.467

# FC/C(=C/c1ccc(C(F)(F)F)cc1)C1CC1

Energy above the relaxed shape: 989 zJ

atom x y z Fx Fy Fz
F1 262.9 335.5 -53.3 6.740 1.693 -10.640
C2 182.6 313.8 37.0 -3.368 -0.848 14.400
C3 90.5 197.9 28.8 -1.602 -0.088 5.601
C4 103.3 106.2 -63.1 0.495 -2.192 -4.618
C5 20.9 -9.9 -102.1 0.150 4.966 3.937
C6 -108.4 -10.1 -57.8 -4.900 -1.920 -0.491
C7 -181.7 -130.3 -83.0 1.980 -1.636 -4.266
C8 -115.9 -237.2 -159.3 -5.468 3.340 7.683
C9 -199.4 -365.5 -181.7 3.395 5.000 -7.301
F10 -331.4 -352.9 -166.1 1.851 -0.985 1.143
F11 -180.2 -384.3 -322.6 -1.302 -0.294 1.811
F12 -142.5 -468.6 -131.4 -0.832 -2.665 2.555
C13 24.0 -219.8 -171.4 -17.756 -35.351 -9.196
C14 77.1 -120.5 -166.2 20.742 32.498 4.501
C15 2.1 177.3 155.1 0.230 2.958 0.647
C16 -14.9 51.1 223.7 1.489 -4.534 0.947
C17 63.9 155.3 303.0 8.033 -5.252 -11.894
H18 123.7 401.1 65.6 -0.442 0.537 -0.600
H19 255.3 306.4 136.6 -3.246 -0.630 -2.594
H20 182.9 122.5 -132.6 0.952 0.372 -0.735
H21 -177.7 72.3 -18.5 3.243 -1.385 -0.648
H22 -289.5 -127.0 -74.2 0.050 -0.608 0.550
H23 66.6 -293.7 -242.5 0.168 -0.581 1.802
H24 187.7 -108.2 -186.8 -2.163 -0.216 -0.255
H25 -90.3 234.2 171.2 0.847 0.634 -1.308
H26 42.9 -37.6 183.2 -1.288 1.845 1.060
H27 -116.1 24.1 262.2 1.612 0.372 -0.649
H28 180.0 156.6 310.2 -3.806 -0.752 -0.329
H29 16.9 197.4 372.5 -5.799 5.726 8.889

# C[Si](C)(C)/C=C\c1cccs1

Energy above the relaxed shape: 24 zJ

atom x y z Fx Fy Fz
C1 159.4 -161.9 -78.6 -0.010 -0.027 -0.016
Si2 112.8 -84.6 85.2 0.033 -0.056 0.083
C3 172.2 -198.0 221.4 -0.017 0.022 0.012
C4 195.9 81.3 107.9 1.786 -3.869 3.753
C5 -72.9 -74.8 109.2 0.011 0.003 0.001
C6 -174.7 -11.0 47.9 0.001 -0.036 0.055
C7 -176.3 78.4 -66.6 -0.025 0.051 -0.052
C8 -289.7 138.9 -115.9 0.061 -0.023 0.014
C9 -265.4 222.0 -228.1 -0.079 0.005 0.008
C10 -133.5 223.8 -263.2 0.041 0.017 -0.043
S11 -39.2 124.8 -160.4 0.015 -0.007 0.042
H12 267.6 -175.4 -83.2 -0.011 0.000 0.000
H13 129.2 -102.0 -164.3 0.000 -0.003 0.002
H14 112.9 -260.2 -88.4 0.015 0.027 0.006
H15 147.5 -157.7 319.8 0.000 -0.009 -0.022
H16 126.7 -296.8 213.4 -0.009 -0.020 -0.002
H17 280.4 -210.7 216.9 0.011 -0.004 0.001
H18 304.1 69.9 97.3 -0.007 -0.074 0.086
H19 165.4 149.9 41.6 -1.852 4.090 -3.989
H20 176.2 120.0 207.9 0.026 -0.085 0.066
H21 -105.9 -135.1 193.7 -0.003 0.010 -0.018
H22 -274.7 -25.7 87.8 0.007 0.006 -0.015
H23 -387.0 123.3 -71.7 -0.013 -0.002 0.006
H24 -341.8 277.6 -280.3 0.021 -0.007 0.007
H25 -86.7 277.6 -343.9 -0.004 -0.007 0.013